Calculated bond lengths and angles (isolated molecules, atoms numbered as in the SMILES, hydrogens last):

CSCC(C)(C)C(C)=O

| bond | length (Å) |
| --- | --- |
| C1-S2 | 1.803 |
| S2-C3 | 1.817 |
| C3-C4 | 1.529 |
| C4-C5 | 1.535 |
| C4-C6 | 1.526 |
| C4-C7 | 1.533 |
| C7-C8 | 1.505 |
| C7=O9 | 1.213 |

| angle | value (degrees) |
| --- | --- |
| C1-S2-C3 | 100.4 |
| S2-C3-C4 | 113.6 |
| C3-C4-C5 | 108.7 |
| C3-C4-C6 | 110.2 |
| C3-C4-C7 | 108.9 |
| C5-C4-C6 | 109.5 |
| C5-C4-C7 | 106.1 |
| C6-C4-C7 | 113.2 |
| C4-C7-C8 | 118.9 |
| C4-C7-O9 | 120.1 |
| C8-C7-O9 | 120.9 |

CN[C@H]1OCC[C@H]1CCCc1ccccc1

| bond | length (Å) |
| --- | --- |
| C1-N2 | 1.457 |
| N2-C3 | 1.434 |
| C3-O4 | 1.437 |
| O4-C5 | 1.430 |
| C5-C6 | 1.521 |
| C6-C7 | 1.527 |
| C7-C8 | 1.519 |
| C8-C9 | 1.522 |
| C9-C10 | 1.531 |
| C10-C11 | 1.506 |
| C11:C12 | 1.393 |
| C12:C13 | 1.392 |
| C13:C14 | 1.389 |
| C14:C15 | 1.392 |
| C15:C16 | 1.389 |
| C7-C3 | 1.532 |
| C16:C11 | 1.396 |

| angle | value (degrees) |
| --- | --- |
| C1-N2-C3 | 113.2 |
| N2-C3-O4 | 113.6 |
| N2-C3-C7 | 112.7 |
| O4-C3-C7 | 104.6 |
| C3-O4-C5 | 110.4 |
| O4-C5-C6 | 106.3 |
| C5-C6-C7 | 102.0 |
| C6-C7-C8 | 115.0 |
| C6-C7-C3 | 101.3 |
| C8-C7-C3 | 116.0 |
| C7-C8-C9 | 113.2 |
| C8-C9-C10 | 112.8 |
| C9-C10-C11 | 112.8 |
| C10-C11-C12 | 121.1 |